Conformers (computed, isolated molecules, atoms numbered as in the SMILES, hydrogens last, machine-learned potential, ±0.1 kcal/mol)

CC(=O)Nc1ccnc(NC(C)=O)c1

conformer: shape | relative energy (kcal/mol)
1: C1-C2-N4-C5 178°; C2-N4-C5-C6 1°; N8-C9-N10-C11 180°; C9-N10-C11-C12 -178° | 0.00
2: C1-C2-N4-C5 -177°; C2-N4-C5-C6 177°; N8-C9-N10-C11 177°; C9-N10-C11-C12 -177° | 2.53
3: C1-C2-N4-C5 0°; C2-N4-C5-C6 -178°; N8-C9-N10-C11 179°; C9-N10-C11-C12 -178° | 3.00
4: C1-C2-N4-C5 1°; C2-N4-C5-C6 0°; N8-C9-N10-C11 -179°; C9-N10-C11-C12 179° | 3.86
5: C1-C2-N4-C5 -178°; C2-N4-C5-C6 179°; N8-C9-N10-C11 -180°; C9-N10-C11-C12 1° | 4.70

C=C(NN)[C@@H]1CN[C@@H](CCO)[C@H]1CCO

1: C1-C2-N3-N4 14°; C2-N3-N4-H19 38°; C1-C2-C5-C6 1°; N7-C8-C9-C10 -59°; C8-C9-C10-O11 71°; hydrogen bond N3-H···O15 2.04 Å; hydrogen bond O11-H···N7 1.94 Å | 0.00
2: C1-C2-N3-N4 19°; C2-N3-N4-H19 33°; C1-C2-C5-C6 -118°; N7-C8-C9-C10 -58°; C8-C9-C10-O11 70°; hydrogen bond O11-H···N7 1.95 Å | 0.12
3: C1-C2-N3-N4 -15°; C2-N3-N4-H19 154°; C1-C2-C5-C6 105°; N7-C8-C9-C10 -58°; C8-C9-C10-O11 70°; hydrogen bond O11-H···N7 1.95 Å | 3.71
4: C1-C2-N3-N4 -19°; C2-N3-N4-H19 82°; C1-C2-C5-C6 94°; N7-C8-C9-C10 -54°; C8-C9-C10-O11 73°; hydrogen bond O11-H···N7 1.96 Å | 5.30
5: C1-C2-N3-N4 -17°; C2-N3-N4-H19 81°; C1-C2-C5-C6 71°; N7-C8-C9-C10 -61°; C8-C9-C10-O11 179° | 5.97

C=C(NN)[C@@H]1CN[C@H](CCO)[C@@H]1CCO

1: C1-C2-N3-N4 19°; C2-N3-N4-H19 -87°; C1-C2-C5-C6 -6°; N7-C8-C9-C10 46°; C8-C9-C10-O11 43°; hydrogen bond N3-H···O15 2.18 Å | 0.00
2: C1-C2-N3-N4 -14°; C2-N3-N4-H19 157°; C1-C2-C5-C6 -7°; N7-C8-C9-C10 68°; C8-C9-C10-O11 68° | 2.75
3: C1-C2-N3-N4 145°; C2-N3-N4-H19 159°; C1-C2-C5-C6 26°; N7-C8-C9-C10 171°; C8-C9-C10-O11 70°; hydrogen bond N4-H···O15 2.27 Å | 3.50
4: C1-C2-N3-N4 -16°; C2-N3-N4-H19 80°; C1-C2-C5-C6 52°; N7-C8-C9-C10 61°; C8-C9-C10-O11 180° | 4.21
5: C1-C2-N3-N4 -9°; C2-N3-N4-H19 -82°; C1-C2-C5-C6 29°; N7-C8-C9-C10 61°; C8-C9-C10-O11 177° | 5.19

C=C(NN)[C@@H]1CN[C@H](CCO)[C@H]1CCO

1: C1-C2-N3-N4 16°; C2-N3-N4-H19 36°; C1-C2-C5-C6 -123°; N7-C8-C9-C10 57°; C8-C9-C10-O11 55°; hydrogen bond N3-H···N7 2.12 Å | 0.00
2: C1-C2-N3-N4 -17°; C2-N3-N4-H19 80°; C1-C2-C5-C6 77°; N7-C8-C9-C10 66°; C8-C9-C10-O11 -69°; hydrogen bond N7-H···O11 2.20 Å | 2.07
3: C1-C2-N3-N4 17°; C2-N3-N4-H19 -81°; C1-C2-C5-C6 106°; N7-C8-C9-C10 69°; C8-C9-C10-O11 64° | 3.99
4: C1-C2-N3-N4 14°; C2-N3-N4-H19 -159°; C1-C2-C5-C6 -103°; N7-C8-C9-C10 -179°; C8-C9-C10-O11 -58° | 4.18
5: C1-C2-N3-N4 13°; C2-N3-N4-H19 85°; C1-C2-C5-C6 120°; N7-C8-C9-C10 -176°; C8-C9-C10-O11 -53°; hydrogen bond O15-H···O11 1.95 Å | 5.04

O=C(/C=C\B(O)O)OCc1ccncc1

1: O1-C2-C3-C4 -179°; C3-C4-B5-O6 89°; C4-B5-O6-H18 -8°; C4-B5-O7-H19 -177°; O1-C2-O8-C9 -1° | 0.00
2: O1-C2-C3-C4 3°; C3-C4-B5-O6 96°; C4-B5-O6-H18 178°; C4-B5-O7-H19 12°; O1-C2-O8-C9 -1° | 0.12
3: O1-C2-C3-C4 -176°; C3-C4-B5-O6 95°; C4-B5-O6-H18 178°; C4-B5-O7-H19 8°; O1-C2-O8-C9 3° | 0.41

C=C/C=N/C(C)=O

1: C1-C2-C3-N4 179°; C3-N4-C5-C6 139° | 0.00
2: C1-C2-C3-N4 -6°; C3-N4-C5-C6 -138° | 2.58